# Enthalpies of homolysis, computed (gas phase, 298.15 K, ±0.02 eV)

## CCC1CCN(N(C)C)CC1

bond,radicals formed,enthalpy of homolysis (eV)
C-H,[CH2]CC1CCN(N(C)C)CC1 + [H] (hydrogen atom),4.377
C-H,CCC1[CH]CN(N(C)C)CC1 + [H] (hydrogen atom),4.363
C-H,C[CH]C1CCN(N(C)C)CC1 + [H] (hydrogen atom),4.282
C-H,CC[C]1CCN(N(C)C)CC1 + [H] (hydrogen atom),4.233
C-H,[CH2]N(C)N1CCC(CC)CC1 + [H] (hydrogen atom),4.053
C-H,CCC1C[CH]N(N(C)C)CC1 + [H] (hydrogen atom),3.992
C-C,[CH3] (methyl radical) + [CH2]C1CCN(N(C)C)CC1,3.874
C-C,[CH2]C (ethyl radical) + CN(C)N1CC[CH]CC1,3.822
C-N,CCC1CCN([N]C)CC1 + [CH3] (methyl radical),2.760
N-N,CCC1CC[N]CC1 + C[N]C,2.501

## CCn1nnnc1F

bond,radicals formed,enthalpy of homolysis (eV)
C-F,CCn1[c]nnn1 + [F] (fluorine atom),5.611
C-H,[CH2]Cn1nnnc1F + [H] (hydrogen atom),4.479
C-H,C[CH]n1nnnc1F + [H] (hydrogen atom),4.108
C-N,[CH2]C (ethyl radical) + FC1=NN=N[N]1,4.105
C-C,[CH3] (methyl radical) + [CH2]n1nnnc1F,3.793